Distorted molecules, computed positions (Å) and forces (eV/Å, ±0.009). Atoms in the order of the SMILES, hydrogens last

COc1ccc(/C(COC(F)(F)F)=N\O)cc1

Energy above the relaxed shape: 5.915 eV

atom	x (Å)	y (Å)	z (Å)	Fx (eV/Å)	Fy (eV/Å)	Fz (eV/Å)
C1	3.558	1.838	-1.923	5.553	-4.811	-2.183
O2	2.334	2.098	-2.248	-6.380	1.042	-0.213
C3	1.352	1.515	-1.456	-0.262	-0.833	3.060
C4	1.658	0.559	-0.324	-5.785	4.629	-5.277
C5	0.530	0.198	0.326	-1.782	-2.059	3.883
C6	-0.972	0.667	0.205	9.910	-3.080	0.171
C7	-1.831	0.023	1.083	6.552	-4.044	-2.529
C8	-1.630	-1.338	1.644	5.524	-2.218	-0.335
O9	-1.307	-2.493	0.619	-2.561	5.483	-1.504
C10	-0.800	-3.549	1.007	1.454	-4.023	2.579
F11	-0.622	-4.385	-0.041	-0.072	0.479	1.227
F12	0.380	-3.352	1.647	0.236	-0.420	-0.381
F13	-1.543	-4.254	2.015	0.650	0.896	-1.745
N14	-2.933	0.351	1.266	-12.025	4.126	3.325
O15	-3.271	1.672	0.879	4.279	-1.025	-1.820
C16	-1.002	1.337	-0.951	-9.786	0.355	3.446
C17	-0.035	1.906	-1.522	8.914	2.524	-7.159
H18	3.783	0.632	-2.187	-0.256	2.689	0.979
H19	3.844	2.005	-0.936	0.270	0.380	1.873
H20	4.298	2.332	-2.588	-0.837	0.088	0.342
H21	2.603	0.444	-0.142	4.917	-1.742	1.563
H22	0.835	-0.566	1.137	-1.120	1.242	-0.888
H23	-0.767	-1.453	2.376	-0.852	0.705	-0.998
H24	-2.389	-1.805	2.094	-3.558	-0.594	1.662
H25	-4.095	1.875	1.192	-3.196	-0.057	1.465
H26	-2.048	1.720	-1.074	0.962	-0.197	-1.042
H27	-0.130	2.436	-2.473	-0.751	0.463	0.500

CN(CF)C(=O)CC=O

Energy above the relaxed shape: 0.294 eV

atom	x (Å)	y (Å)	z (Å)	Fx (eV/Å)	Fy (eV/Å)	Fz (eV/Å)
C1	0.745	-2.032	-0.588	1.065	-1.261	0.394
N2	-0.072	-0.895	-0.267	0.208	0.393	-0.196
C3	-1.273	-1.086	0.410	-1.022	-0.828	0.136
F4	-1.072	-1.270	1.766	0.159	0.097	0.583
C5	0.535	0.316	-0.268	0.974	1.222	-1.039
O6	1.681	0.479	-0.697	-1.002	-0.300	0.620
C7	-0.287	1.516	0.166	2.913	0.144	2.231
C8	0.586	2.784	0.121	-2.470	-0.292	-1.483
O9	0.170	3.781	-0.439	0.682	-0.443	0.625
H10	0.107	-2.863	-0.916	0.145	0.287	0.118
H11	1.342	-2.377	0.310	-0.625	0.370	-0.954
H12	1.460	-1.786	-1.390	-0.454	0.015	0.441
H13	-1.727	-2.007	0.068	-0.068	-0.159	-0.197
H14	-2.012	-0.295	0.310	0.391	0.246	-0.158
H15	-1.133	1.690	-0.373	-2.298	0.284	-1.700
H16	-0.580	1.386	1.217	-0.021	-0.054	-0.067
H17	1.532	2.679	0.574	1.426	0.279	0.644

C#CCC(=O)N(C)CC(N)=O

Energy above the relaxed shape: 0.198 eV

atom	x (Å)	y (Å)	z (Å)	Fx (eV/Å)	Fy (eV/Å)	Fz (eV/Å)
C1	2.583	-0.304	-2.711	0.501	-0.618	-3.079
C2	2.405	-0.070	-1.582	-0.754	0.804	4.645
C3	2.145	0.187	-0.156	-0.266	0.203	-0.095
C4	0.839	-0.417	0.378	0.280	0.040	-0.224
O5	0.890	-1.197	1.321	0.001	-0.135	0.151
N6	-0.330	-0.076	-0.205	-0.001	-1.481	0.926
C7	-0.504	0.946	-1.153	-0.125	1.251	-1.566
C8	-1.529	-0.797	0.247	-0.311	0.832	0.056
C9	-2.160	-0.032	1.428	-0.741	0.549	-0.739
N10	-1.525	-0.223	2.590	0.358	0.000	0.929
O11	-3.130	0.720	1.280	0.993	-0.879	0.105
H12	2.760	-0.513	-3.710	0.173	-0.210	-1.046
H13	2.138	1.263	0.037	-0.017	0.004	-0.108
H14	2.915	-0.224	0.489	0.121	-0.148	-0.167
H15	0.423	1.496	-1.316	-0.167	-0.029	0.148
H16	-1.270	1.645	-0.814	0.015	0.009	-0.017
H17	-0.799	0.573	-2.153	0.023	-0.060	0.505
H18	-2.276	-0.774	-0.552	0.296	-0.154	0.067
H19	-1.243	-1.807	0.526	-0.056	0.022	-0.037
H20	-1.812	0.323	3.388	-0.048	-0.034	-0.177
H21	-0.635	-0.709	2.636	-0.279	0.036	-0.276

C=CC(O)O

Energy above the relaxed shape: 0.662 eV

atom	x (Å)	y (Å)	z (Å)	Fx (eV/Å)	Fy (eV/Å)	Fz (eV/Å)
C1	-0.971	1.177	-0.743	2.717	-1.362	-1.453
C2	0.203	0.422	-0.868	-6.818	1.834	8.477
C3	0.649	-0.342	0.411	0.576	0.169	-1.359
O4	0.800	-1.706	0.090	0.011	-0.175	0.148
O5	-0.219	-0.164	1.496	-0.141	0.262	-0.521
H6	-1.556	1.282	0.159	0.294	-0.216	0.056
H7	-1.303	1.694	-1.631	-0.209	0.124	0.028
H8	0.723	0.332	-1.661	3.511	-0.591	-5.407
H9	1.659	-0.017	0.669	-0.004	-0.044	0.114
H10	-0.045	-2.009	-0.255	-0.002	0.006	-0.010
H11	0.131	-0.682	2.224	0.064	-0.009	-0.075

CS(=O)(=O)[C@@H]1C[C@H]1/C=C/Cl

Energy above the relaxed shape: 2.779 eV

atom	x (Å)	y (Å)	z (Å)	Fx (eV/Å)	Fy (eV/Å)	Fz (eV/Å)
C1	0.870	-0.247	-2.418	2.002	-0.857	-0.890
S2	1.054	-1.430	-1.040	3.681	1.748	0.733
O3	2.531	-1.724	-0.968	-3.698	-0.216	-0.397
O4	-0.031	-2.369	-1.057	0.485	-0.393	-0.345
C5	0.763	-0.352	0.357	1.741	0.414	-1.243
C6	0.302	-0.831	1.632	-4.800	-6.802	-9.650
C7	-0.591	0.031	0.657	3.473	3.921	6.191
C8	-0.909	1.355	1.308	-2.191	1.729	-2.629
C9	-2.077	2.056	0.912	3.913	-2.197	2.087
Cl10	-2.322	3.632	1.552	-0.534	-0.185	-0.296
H11	1.085	-0.920	-3.353	-0.610	1.448	1.642
H12	1.674	0.604	-2.365	-1.596	-1.779	0.111
H13	-0.146	0.115	-2.359	-0.171	0.164	-0.331
H14	1.438	0.434	0.350	1.514	1.212	-0.183
H15	0.515	-0.655	2.510	2.473	2.558	8.176
H16	-0.027	-1.974	1.451	0.718	2.507	0.903
H17	-1.247	-0.474	0.195	-5.246	-3.338	-3.091
H18	-0.160	1.902	1.900	-0.248	-0.557	-0.291
H19	-2.804	1.437	0.433	-0.907	0.620	-0.497

CS[C@H]1CC[C@@H](Oc2ccccc2)CC1

Energy above the relaxed shape: 0.584 eV

atom	x (Å)	y (Å)	z (Å)	Fx (eV/Å)	Fy (eV/Å)	Fz (eV/Å)
C1	4.636	-0.568	-1.176	-0.007	-0.008	0.034
S2	3.085	-1.413	-1.520	0.037	-0.121	-0.084
C3	2.056	0.018	-1.972	0.831	0.538	0.778
C4	0.777	-0.489	-2.638	-0.083	0.276	0.348
C5	-0.167	-1.167	-1.650	-0.055	-0.012	-0.007
C6	-0.499	-0.228	-0.506	0.240	0.184	-0.303
O7	-1.360	-0.948	0.371	0.119	0.046	0.009
C8	-2.105	-0.260	1.279	-0.040	0.023	0.034
C9	-2.164	1.128	1.381	0.006	-0.014	-0.008
C10	-2.990	1.710	2.342	0.000	-0.001	-0.014
C11	-3.753	0.930	3.196	-0.019	0.009	0.026
C12	-3.687	-0.458	3.088	-0.009	-0.004	0.003
C13	-2.871	-1.050	2.140	0.029	0.020	-0.027
C14	0.770	0.223	0.203	1.129	0.484	0.278
C15	1.822	0.948	-0.717	-8.216	-2.457	-4.684
H16	4.946	0.028	-2.032	0.004	0.008	-0.020
H17	5.381	-1.338	-0.994	-0.003	0.006	0.001
H18	4.565	0.063	-0.292	0.007	-0.008	-0.010
H19	2.636	0.588	-2.701	0.016	-0.061	-0.105
H20	0.271	0.372	-3.084	-0.017	0.001	-0.007
H21	1.028	-1.170	-3.452	0.069	0.035	0.044
H22	-1.087	-1.468	-2.149	0.001	-0.004	-0.002
H23	0.292	-2.067	-1.236	0.012	-0.004	0.007
H24	-1.036	0.639	-0.909	-0.013	-0.009	-0.007
H25	-1.580	1.763	0.733	0.006	0.000	0.001
H26	-3.028	2.788	2.414	-0.001	0.003	0.003
H27	-4.389	1.392	3.937	0.007	-0.005	-0.007
H28	-4.276	-1.083	3.744	0.001	0.007	0.007
H29	-2.810	-2.124	2.041	0.001	-0.022	-0.003
H30	0.532	0.892	1.030	-0.092	-0.074	0.089
H31	1.251	-0.661	0.624	-0.081	-0.061	0.073
H32	2.621	1.229	-0.266	5.102	1.738	2.880
H33	1.240	1.819	-1.166	1.020	-0.513	0.674

COC[C@@H](O)/C=C/c1ccncc1

Energy above the relaxed shape: 2.233 eV

atom	x (Å)	y (Å)	z (Å)	Fx (eV/Å)	Fy (eV/Å)	Fz (eV/Å)
C1	0.949	1.300	-4.478	-0.579	0.445	-0.143
O2	0.160	0.368	-3.733	1.264	1.139	-1.634
C3	0.187	0.802	-2.445	-4.257	-0.485	3.202
C4	-0.637	-0.344	-1.718	3.155	2.845	3.528
O5	0.007	-1.508	-1.867	1.530	-2.718	-1.622
C6	-0.685	-0.063	-0.175	-1.093	1.192	-2.417
C7	-0.215	-0.789	0.794	2.689	-4.305	-1.736
C8	-0.175	-0.651	2.174	-0.919	3.839	4.178
C9	0.424	-1.498	3.087	-0.007	-2.626	-2.765
C10	0.344	-1.346	4.432	-1.442	5.481	-0.171
N11	-0.107	-0.202	5.013	-1.088	-1.028	-1.905
C12	-0.747	0.649	4.102	-0.515	2.184	8.217
C13	-0.753	0.576	2.828	0.012	-2.077	-7.701
H14	0.494	2.298	-4.404	0.012	-0.228	-0.122
H15	1.003	1.010	-5.510	-0.102	-0.293	-0.357
H16	1.945	1.386	-4.073	0.419	-0.203	0.203
H17	-0.388	1.773	-2.183	0.877	-1.016	-1.050
H18	1.114	0.842	-1.938	1.514	0.048	0.002
H19	-1.587	-0.366	-2.072	-3.074	0.091	-1.253
H20	0.296	-1.597	-2.804	-0.414	0.135	1.010
H21	-1.199	0.807	0.130	-0.675	1.159	-0.168
H22	0.330	-1.721	0.477	-0.585	0.763	0.064
H23	0.866	-2.460	2.739	-0.308	0.846	0.022
H24	0.770	-1.959	5.076	1.889	-3.087	2.656
H25	-1.300	1.485	4.714	1.217	-1.332	-1.607
H26	-1.229	1.299	2.092	0.484	-0.768	1.569

N#Cc1cccnc1CC(=O)O

Energy above the relaxed shape: 0.696 eV

atom	x (Å)	y (Å)	z (Å)	Fx (eV/Å)	Fy (eV/Å)	Fz (eV/Å)
N1	1.429	-2.801	-0.106	-0.004	-0.045	-0.005
C2	1.279	-1.662	0.032	0.053	0.097	0.003
C3	1.064	-0.259	0.229	0.028	0.454	0.063
C4	2.135	0.630	0.231	0.854	2.426	0.227
C5	1.966	2.061	0.437	-8.378	-7.837	-0.111
C6	0.553	2.366	0.633	2.278	0.672	-0.166
N7	-0.481	1.520	0.631	0.551	0.033	-0.058
C8	-0.235	0.227	0.429	-0.033	-0.094	-0.023
C9	-1.419	-0.690	0.393	-0.013	0.034	0.022
C10	-1.762	-1.104	-1.018	0.024	0.014	-0.035
O11	-1.150	-0.801	-2.006	-0.006	-0.002	0.014
O12	-2.862	-1.876	-1.037	-0.015	-0.012	0.020
H13	3.140	0.267	0.076	0.007	-0.242	-0.031
H14	2.666	2.703	0.445	4.878	4.462	0.055
H15	0.309	3.406	0.799	-0.230	0.047	0.036
H16	-1.243	-1.601	0.967	0.006	0.000	0.000
H17	-2.280	-0.183	0.824	0.003	-0.008	-0.003
H18	-3.012	-2.117	-1.960	-0.001	0.001	-0.007